## Conformers (calculated, isolated molecules, atoms numbered as in the SMILES, hydrogens last, ±0.1 kcal/mol)

### CS[C@H]1CCC[C@@H](OS(=O)(=O)O)C1

conformer: shape | ΔE (kcal/mol)
1: C1-S2-C3-C4 171°; C6-C7-O8-S9 -142°; C7-O8-S9-O10 -174°; O8-S9-O12-H25 83°; S2 on C3 equatorial; O8 on C7 equatorial | 0.00
2: C1-S2-C3-C4 67°; C6-C7-O8-S9 -100°; C7-O8-S9-O10 40°; O8-S9-O12-H25 -82°; S2 on C3 equatorial; O8 on C7 equatorial | 0.25
3: C1-S2-C3-C4 170°; C6-C7-O8-S9 -99°; C7-O8-S9-O10 40°; O8-S9-O12-H25 -84°; S2 on C3 equatorial; O8 on C7 equatorial | 0.28
4: C1-S2-C3-C4 -62°; C6-C7-O8-S9 -98°; C7-O8-S9-O10 39°; O8-S9-O12-H25 -82°; S2 on C3 equatorial; O8 on C7 equatorial | 0.64

### Cl[C@H]1CCC[C@H](C2CC2)C1

1: C5-C6-C7-C8 154°; Cl1 on C2 axial; C7 on C6 equatorial | 0.00
2: C5-C6-C7-C8 25°; Cl1 on C2 axial; C7 on C6 equatorial | 1.83
3: C5-C6-C7-C8 83° | 6.02
4: C5-C6-C7-C8 84° | 6.45
5: C5-C6-C7-C8 152° | 6.71

### FC(F)(F)[C@H]1CCC[C@@H](S)C1

1: F1-C2-C5-C6 58°; C8-C9-S10-H20 61°; C2 on C5 equatorial; S10 on C9 equatorial | 0.00
2: F1-C2-C5-C6 58°; C8-C9-S10-H20 -59°; C2 on C5 equatorial; S10 on C9 equatorial | 0.34
3: F1-C2-C5-C6 55°; C8-C9-S10-H20 -64° | 5.93
4: F1-C2-C5-C6 -52°; C8-C9-S10-H20 63°; C2 on C5 axial; S10 on C9 axial | 6.06
5: F1-C2-C5-C6 -58°; C8-C9-S10-H20 63° | 6.09

### F[C@H]1CCC[C@H](C(F)(F)F)C1

1: C5-C6-C7-F8 175°; F1 on C2 equatorial; C7 on C6 axial | 0.00
2: C5-C6-C7-F8 -178° | 2.73
3: C5-C6-C7-F8 -65° | 3.25

### F[C@H]1CCC[C@@H](C(F)(F)F)C1

1: C5-C6-C7-F8 -177°; F1 on C2 equatorial; C7 on C6 equatorial | 0.00
2: C5-C6-C7-F8 58° | 5.08
3: C5-C6-C7-F8 -63° | 6.11

### F[C@H]1CCC[C@H](S)C1

1: C5-C6-S7-H17 -62°; F1 on C2 axial; S7 on C6 equatorial | 0.00
2: C5-C6-S7-H17 62°; F1 on C2 axial; S7 on C6 equatorial | 0.27
3: C5-C6-S7-H17 62°; F1 on C2 equatorial; S7 on C6 axial | 1.37
4: C5-C6-S7-H17 -61°; F1 on C2 equatorial; S7 on C6 axial | 1.68
5: C5-C6-S7-H17 172° | 5.99